**Geometry (calculated, gas phase, Å, at the energy minimum)**

36
C13H16ClN3O2S
H 2.00 0.35 4.70
C 3.27 -1.37 3.06
H 2.49 -1.92 3.61
C -3.60 -0.19 -4.15
H -0.85 1.64 1.86
N -4.41 0.64 -4.74
H 2.04 1.80 0.88
H -0.21 2.63 0.56
H -2.72 1.14 -2.73
H 0.79 -0.26 2.73
C 0.45 -0.55 -0.04
C -0.31 0.56 0.10
C -1.19 -0.58 -1.52
H 1.41 2.20 2.47
C 1.30 1.52 1.63
H 2.68 1.79 3.90
C -0.11 1.67 1.06
H 1.60 -1.88 1.14
O -1.34 0.56 -0.80
S -3.97 -1.82 -4.50
H 4.17 -1.36 3.67
C 1.62 -0.84 0.84
C 1.61 0.08 2.07
N 2.88 0.01 2.79
H -6.08 0.41 -6.03
C -5.31 -0.09 -5.46
C -2.46 0.24 -3.29
Cl -1.07 0.69 -4.32
H 3.76 0.58 4.58
H 3.49 -1.91 2.15
H 2.56 -0.68 0.29
C 2.82 0.72 4.05
C -0.13 -1.31 -1.12
N -5.23 -1.40 -5.46
H 0.20 -2.24 -1.55
O -2.14 -0.83 -2.45

Structure: CN(C)[C@H]1CCc2oc(O[C@@H](Cl)c3ncns3)cc2C1

20
C9H10S
H -0.21 3.01 0.65
C 0.20 0.28 -0.18
C 0.89 0.99 -1.08
H -2.05 -3.77 0.66
C 1.45 2.25 -0.48
C -1.53 -3.03 0.07
H 1.35 3.12 -1.13
H -0.78 0.95 1.65
H -1.56 -3.98 -1.91
H 2.52 2.13 -0.30
C 0.66 2.39 0.83
C 0.20 0.96 1.17
C -1.29 -3.16 -1.26
H 1.07 0.68 -2.10
C -1.04 -1.80 0.58
S -0.46 -1.81 -1.90
H 1.24 2.84 1.63
H -1.12 -1.49 1.62
C -0.42 -1.02 -0.37
H 0.89 0.46 1.84

Structure: C1=C(c2cccs2)CCC1

23
C5H12BFN2O2
H 1.23 -0.94 -1.11
C -0.26 1.35 -0.54
O -1.86 -1.18 -2.93
H -1.90 -1.27 -3.89
B -0.96 -0.22 -2.56
H 0.21 0.72 3.36
H -1.67 -0.22 -0.49
C -0.73 -0.01 -1.01
N 0.29 -0.96 2.03
H 1.88 -0.20 0.99
C 0.79 -0.24 0.88
F 0.79 1.80 -1.43
O -0.29 0.46 -3.53
H 0.05 -1.94 -0.26
C 0.60 -0.30 3.29
H 0.18 -0.88 4.11
N 0.24 1.12 0.75
H -0.99 2.16 -0.58
H 0.31 1.10 -3.14
C 0.38 -0.92 -0.43
H 0.78 1.88 1.14
H 1.68 -0.27 3.42
H -0.72 -1.05 1.94

Structure: CN[C@H]1C[C@H](B(O)O)[C@H](F)N1

23
C5H12BFN2O2
C -0.93 0.77 -1.09
N 1.02 -0.89 1.36
C -0.29 1.04 0.29
C 1.67 -0.17 2.44
H -2.14 -1.01 -1.63
H 1.07 -0.27 3.34
H 2.64 -0.63 2.64
H 0.72 1.46 0.23
H -1.36 -2.03 0.47
H 1.29 1.05 -3.61
H 0.44 -1.35 -1.45
H -0.90 1.75 0.85
H -1.54 1.60 -1.43
H 1.61 -0.88 0.53
H -0.84 -0.27 1.94
B 0.20 0.41 -2.15
C -0.27 -0.33 1.01
F -2.94 -0.04 -0.08
O 0.58 1.36 -3.06
N -0.93 -1.22 0.05
O 0.84 -0.79 -2.13
C -1.78 -0.45 -0.78
H 1.82 0.90 2.25

Structure: CN[C@H]1C[C@@H](B(O)O)[C@H](F)N1

34
C10H12BrN5O4S2
H -2.23 -2.49 1.94
N -1.38 1.35 -2.54
H 2.01 0.10 2.92
O -0.82 -2.98 -0.27
H 2.63 -2.89 0.68
N -2.45 0.57 -2.52
H -3.35 -3.00 0.67
N 0.59 3.31 -1.35
H 1.24 4.01 -1.70
N 1.42 -1.36 0.09
H 0.79 2.17 -3.15
C -2.44 -0.47 -1.72
O -0.87 1.27 1.74
O 2.95 -1.22 1.79
C -1.42 -0.78 -0.80
O -0.35 -1.10 2.32
C -2.68 -2.21 1.00
C -0.32 0.08 -0.79
C 0.84 -0.05 0.21
C 1.89 1.05 0.06
S 0.06 0.20 1.90
C -0.35 1.11 -1.75
H 1.41 1.70 2.82
H 1.50 2.00 0.43
H -3.24 -1.29 1.13
S 2.37 1.31 -1.64
H 0.89 -2.06 -0.42
N 1.20 0.71 2.92
Br -3.93 -1.61 -1.93
C 0.79 2.06 -2.06
C 2.39 -1.85 0.91
H 2.77 0.77 0.63
H -0.35 3.65 -1.52
C -1.57 -2.07 -0.01

Structure: CC(=O)c1c(Br)nnc2c1[C@](NC=O)(S(N)(=O)=O)CS[C@@H]2N

27
C11H14O2
O 2.09 0.64 2.37
H -0.02 -0.76 -1.82
C -3.20 0.30 -1.50
H 2.92 1.17 4.19
C -0.23 -1.13 -0.82
H 4.32 3.01 2.74
H -1.48 1.08 -1.03
H -3.58 -1.81 -1.51
H -3.93 0.51 -2.27
O -2.15 1.24 -1.70
C 2.93 1.39 3.14
H -0.40 -3.14 0.12
C 3.16 2.09 1.05
H -2.29 -1.31 -2.60
H -0.73 -3.12 -1.67
H -3.68 0.46 -0.53
H -2.01 -1.30 0.47
C -1.69 -1.46 -0.55
C 3.60 2.29 2.39
C 2.24 1.08 1.09
C -2.72 -1.14 -1.61
H 0.44 -0.93 1.25
C 0.58 -0.54 0.25
H 1.61 0.85 -0.94
C -0.70 -2.56 -0.74
H 3.46 2.62 0.16
C 1.45 0.45 0.05

Structure: OCC[C@H]1C[C@@H]1/C=C/c1ccco1